Relaxed molecules: calculated positions (Å); atoms in the order of the SMILES, hydrogens last

{"atoms": ["O", "C", "C", "C", "O", "C", "F", "C", "Cl", "H", "H", "H", "H", "H", "H"],
 "positions": [[-1.266, 1.061, -1.253], [-0.145, 0.542, -1.168], [0.314, -0.129, 0.016], [-0.513, -0.203, 1.091], [-1.73, 0.314, 1.131], [-0.16, -0.882, 2.375], [1.098, -1.428, 2.316], [0.705, 0.613, -2.421], [2.436, 0.309, -2.181], [1.293, -0.57, 0.067], [-1.873, 0.733, 0.241], [-0.195, -0.158, 3.189], [-0.882, -1.674, 2.575], [0.587, 1.601, -2.854], [0.332, -0.128, -3.125]]}

Bonds of each atom but hydrogen, with their lengths:
O1: C2 1.238
C2: O1 1.238, C3 1.436, C8 1.516
C3: C2 1.436, C4 1.358, H10 1.075
C4: C3 1.358, O5 1.323, C6 1.495
O5: C4 1.323, H11 0.994
C6: C4 1.495, F7 1.373, H12 1.090, H13 1.090
F7: C6 1.373
C8: C2 1.516, Cl9 1.774, H14 1.085, H15 1.088
Cl9: C8 1.774

Double bonds: O1=C2, C3=C4

C3=C4 Z: C2 and O5 on the same side

SMILES: O=C(/C=C(\O)CF)CCl


{"atoms": ["F", "C", "F", "C", "C", "C", "O", "C", "F", "F", "F", "C", "H", "H", "H", "H", "H"],
 "positions": [[1.732, -2.4, -1.826], [0.682, -2.537, -0.974], [-0.31, -3.157, -1.669], [0.222, -1.203, -0.524], [0.012, -0.665, 0.683], [-0.547, 0.61, 0.092], [0.185, 1.817, 0.338], [-0.124, 2.445, 1.477], [0.655, 3.502, 1.599], [-1.398, 2.856, 1.508], [0.048, 1.667, 2.555], [-0.214, 0.021, -1.302], [0.986, -3.189, -0.156], [0.139, -1.005, 1.7], [-1.606, 0.783, 0.272], [-1.057, -0.099, -1.979], [0.595, 0.555, -1.795]]}

Bonds of each atom but hydrogen, with their lengths:
F1: C2 1.359
C2: F1 1.359, F3 1.361, C4 1.481, H13 1.089
F3: C2 1.361
C4: C2 1.481, C5 1.338, C12 1.514
C5: C4 1.338, C6 1.512, H14 1.080
C6: C5 1.512, O7 1.433, C12 1.550, H15 1.088
O7: C6 1.433, C8 1.337
C8: O7 1.337, F9 1.319, F10 1.339, F11 1.341
F9: C8 1.319
F10: C8 1.339
F11: C8 1.341
C12: C4 1.514, C6 1.550, H16 1.088, H17 1.088

Double bond: C4=C5

C6 [C@@H]: H15, O7, C12 clockwise seen from C5

SMILES: FC(F)C1=C[C@@H](OC(F)(F)F)C1


{"atoms": ["C", "C", "C", "C", "C", "O", "C", "C", "O", "H", "H", "H", "H", "H", "H", "H", "H", "H", "H", "H", "H"],
 "positions": [[-0.842, -0.45, -2.417], [0.095, 0.454, -1.616], [-0.543, 0.969, -0.359], [-1.584, 2.039, -0.492], [-0.234, 0.508, 0.851], [0.723, -0.49, 0.992], [1.006, -0.9, 2.254], [2.053, -1.97, 2.224], [0.482, -0.455, 3.239], [-1.755, 0.072, -2.699], [-0.359, -0.794, -3.331], [-1.121, -1.324, -1.83], [1.004, -0.09, -1.371], [0.386, 1.309, -2.234], [-2.425, 1.697, -1.097], [-1.167, 2.918, -0.988], [-1.97, 2.345, 0.478], [-0.674, 0.847, 1.774], [2.958, -1.582, 1.76], [2.262, -2.297, 3.236], [1.704, -2.806, 1.622]]}

Bonds of each atom but hydrogen, with their lengths:
C1: C2 1.529, H10 1.089, H11 1.090, H12 1.089
C2: C1 1.529, C3 1.501, H13 1.087, H14 1.094
C3: C2 1.501, C4 1.499, C5 1.331
C4: C3 1.499, H15 1.091, H16 1.092, H17 1.088
C5: C3 1.331, O6 1.390, H18 1.077
O6: C5 1.390, C7 1.357
C7: O6 1.357, C8 1.497, O9 1.201
C8: C7 1.497, H19 1.089, H20 1.084, H21 1.088
O9: C7 1.201

Double bonds: C3=C5, C7=O9

C3=C5 Z: C2 and O6 on the same side

SMILES: CC/C(C)=C\OC(C)=O